Reaction thermochemistry, calculated (isolated molecules, 298.15 K, ±4 kJ/mol):

reaction: type; heat of reaction (kJ/mol); ΔG (kJ/mol)
- FC(F)(F)c1ccc(C=CC2CC2Cl)cc1 + Br (hydrogen bromide) ⇌ FC(F)(F)c1ccc(C(Br)CC2CC2Cl)cc1: addition of hydrogen bromide to the C=C bond; -58.7; -11.1
- FC(F)(F)c1ccc(C=CC2CC2Cl)cc1 + C=CC=C (1,3-butadiene) ⇌ FC(F)(F)c1ccc(C2CC=CCC2C2CC2Cl)cc1: Diels-Alder reaction with 1,3-butadiene; -155.8; -90.3
- FC(F)(F)c1ccc(C=CC2CC2Cl)cc1 + C (methane) ⇌ C=CC1CC1Cl + Cc1ccc(C(F)(F)F)cc1: exchange of groups with methane; 29.8; 15.2
- FC(F)(F)c1ccc(C=CC2CC2Cl)cc1 + BrBr (bromine) ⇌ FC(F)(F)c1ccc(C(Br)C(Br)C2CC2Cl)cc1: addition of bromine to the C=C bond; -105.6; -54.2